Calculated isomers (isolated molecules, 298.15 K)

**C7H12N6O3 (±1.1 kJ/mol)**

{"isomer": "N[C@H]1[C@H]([C@H](O)c2nnon2)CCN1/C=N\\O", "relative_enthalpy_kj_per_mol": 12.7}
{"isomer": "N[C@H]1[C@@H]([C@H](O)c2nnon2)CCN1/C=N/O", "relative_enthalpy_kj_per_mol": 5.9}
{"isomer": "N[C@H]1[C@H]([C@@H](O)c2nnon2)CCN1/C=N\\O", "relative_enthalpy_kj_per_mol": 5.5}
{"isomer": "N[C@H]1[C@H]([C@@H](O)c2nnon2)CCN1/C=N/O", "relative_enthalpy_kj_per_mol": 0.0}

**C13H11FO2 (±3 kJ/mol)**

{"isomer": "C=C/C=C(/C(=O)[C@H]1CO1)c1ccc(F)cc1", "relative_enthalpy_kj_per_mol": 196.4}
{"isomer": "C=C/C=C(/C(C)=O)C(=O)c1ccc(F)cc1", "relative_enthalpy_kj_per_mol": 63.8}
{"isomer": "CC(=O)Cc1ccc(-c2ccc(F)cc2)o1", "relative_enthalpy_kj_per_mol": 0.0}

**C7H13F3NO2P (±1 kJ/mol)**

{"isomer": "CO/C(COC(F)(F)F)=N\\CP(C)C", "relative_enthalpy_kj_per_mol": 12.5}
{"isomer": "CO/C(COC(F)(F)F)=N/CP(C)C", "relative_enthalpy_kj_per_mol": 0.0}